## Vibrations (calculated, isolated molecules, harmonic)

### O=C(O)Cc1cc[nH]n1, C5H6N2O2

Vibrational wavenumbers, cm⁻¹: 43, 72, 172, 293, 353, 399, 513, 545, 654, 660, 686, 760, 775, 808, 876, 885, 950, 959, 1007, 1076, 1113, 1180, 1242, 1270, 1280, 1342, 1407, 1444, 1466, 1500, 1516, 1572, 1833, 3050, 3142, 3268, 3284, 3545, 3688
Zero-point energy: 72.4 kcal/mol
Entropy at 298.15 K (vibrations below 60 cm^-1 counted as 60): 366.6 J/(mol K)
Rotational constants (GHz): 4.580, 1.029, 0.878

### O=C(O)c1cc(C2CCC2)n[nH]1, C8H10N2O2

Vibrational wavenumbers, cm⁻¹: 18, 74, 93, 115, 158, 192, 255, 309, 402, 446, 542, 561, 570, 600, 668, 702, 724, 734, 786, 797, 846, 879, 922, 938, 950, 993, 1029, 1039, 1047, 1110, 1142, 1180, 1206, 1222, 1248, 1257, 1260, 1266, 1284, 1288, 1351, 1377, 1443, 1484, 1491, 1492, 1513, 1529, 1602, 1795, 3066, 3068, 3069, 3072, 3119, 3130, 3140, 3274, 3659, 3776
Zero-point energy: 111.9 kcal/mol
Entropy at 298.15 K (vibrations below 60 cm^-1 counted as 60): 427.3 J/(mol K)
Rotational constants (GHz): 3.302, 0.421, 0.397

### O=C(O)c1cc(F)n[nH]1, C4H3FN2O2

Vibrational wavenumbers, cm⁻¹: 89, 147, 156, 358, 383, 420, 544, 546, 589, 669, 672, 691, 748, 783, 826, 1005, 1027, 1128, 1187, 1229, 1294, 1382, 1451, 1511, 1542, 1614, 1802, 3298, 3666, 3775
Zero-point energy: 49.4 kcal/mol
Entropy at 298.15 K (vibrations below 60 cm^-1 counted as 60): 355.6 J/(mol K)
Rotational constants (GHz): 4.658, 1.025, 0.840

### O=C(O)c1cc(O)[nH]n1, C4H4N2O3

Vibrational wavenumbers, cm⁻¹: 90, 152, 174, 243, 341, 377, 416, 509, 550, 628, 657, 688, 694, 769, 772, 811, 993, 1045, 1118, 1176, 1188, 1234, 1355, 1384, 1457, 1511, 1569, 1637, 1839, 3286, 3675, 3715, 3860
Zero-point energy: 57.1 kcal/mol
Entropy at 298.15 K (vibrations below 60 cm^-1 counted as 60): 362.1 J/(mol K)
Rotational constants (GHz): 4.688, 1.050, 0.858

### O=C(O)c1cc(S)n[nH]1, C4H4N2O2S

Vibrational wavenumbers, cm⁻¹: 82, 128, 134, 147, 283, 287, 364, 494, 546, 557, 584, 658, 685, 712, 784, 832, 918, 976, 1028, 1111, 1163, 1206, 1281, 1352, 1419, 1434, 1503, 1596, 1798, 2717, 3282, 3663, 3774
Zero-point energy: 53.6 kcal/mol
Entropy at 298.15 K (vibrations below 60 cm^-1 counted as 60): 380.8 J/(mol K)
Rotational constants (GHz): 4.328, 0.729, 0.624

### O=Cc1cc(-c2ccco2)n[nH]1, C8H6N2O2

Vibrational wavenumbers, cm⁻¹: 50, 74, 98, 158, 201, 264, 334, 360, 449, 564, 595, 606, 651, 683, 721, 748, 774, 826, 838, 885, 899, 908, 983, 1008, 1027, 1044, 1086, 1106, 1172, 1206, 1236, 1264, 1318, 1378, 1400, 1433, 1459, 1496, 1556, 1594, 1671, 1738, 2987, 3263, 3277, 3277, 3295, 3660
Zero-point energy: 82.4 kcal/mol
Entropy at 298.15 K (vibrations below 60 cm^-1 counted as 60): 408.2 J/(mol K)
Rotational constants (GHz): 3.992, 0.456, 0.409